Distorted molecules, calculated positions (Å), displacements from the relaxed shape (Å), forces (eV/Å, ±0.009) and work on the way back, half of force times distance (eV). Atoms in the order of the SMILES, hydrogens last

C=C[C@H](S/C=C\CC)c1ccc(C)cc1

33
positions, displacements, forces, work
C -2.30 0.71 -2.54 -0.02 -0.06 0.04 2.73 -0.11 0.27 0.02
C -1.85 0.89 -1.26 -0.08 0.07 0.09 5.90 -5.34 -9.35 0.84
C -0.50 0.25 -0.97 -0.08 -0.04 0.02 1.27 2.33 1.60 0.08
S -0.55 -1.17 0.13 0.01 -0.03 -0.02 -1.01 -0.71 -0.50 -0.01
C -1.54 -2.31 -0.96 -0.10 -0.05 -0.10 10.60 -6.46 10.73 0.90
C -1.15 -3.60 -0.78 0.19 -0.01 -0.03 -8.72 1.93 -5.91 0.75
C -0.47 -4.22 0.23 -0.01 0.10 0.02 3.20 -4.13 3.26 0.19
C -1.27 -4.67 1.57 -0.07 0.04 0.08 4.70 -0.73 -3.88 0.33
C 0.50 1.21 -0.30 0.06 -0.11 -0.01 -0.17 3.52 2.59 0.21
C 1.70 1.79 -0.87 0.06 0.07 -0.01 -4.77 -5.52 -1.40 0.33
C 2.41 2.76 -0.26 -0.02 0.07 -0.03 4.45 0.30 -3.30 -0.02
C 2.02 3.31 0.83 -0.02 0.05 -0.14 -2.43 2.12 9.03 0.55
C 2.94 4.34 1.62 0.04 0.06 -0.04 -1.02 -0.64 -0.64 0.03
C 0.73 2.75 1.70 -0.10 -0.10 0.16 8.45 -5.64 -15.87 1.41
C -0.01 1.85 1.03 -0.05 -0.04 0.11 0.97 -1.95 -2.74 0.14
H -3.22 1.05 -2.81 0.04 -0.11 -0.01 -2.58 0.95 -0.54 0.10
H -1.71 0.37 -3.49 0.01 0.04 -0.09 -0.59 0.26 2.41 0.11
H -2.34 1.24 -0.56 0.01 -0.01 -0.02 -5.04 3.45 6.73 0.11
H 0.07 0.06 -1.82 -0.02 0.11 0.07 -0.02 -1.02 -1.87 0.12
H -2.01 -1.81 -1.51 0.12 0.00 0.05 -7.66 6.58 -8.85 0.68
H -2.10 -4.21 -1.46 -0.11 -0.02 -0.08 3.19 0.78 1.87 0.26
H 0.47 -3.65 0.50 0.08 0.03 0.04 -0.99 -0.68 -0.14 0.05
H -0.20 -5.21 -0.25 -0.14 0.01 0.02 0.46 0.96 0.87 0.02
H -0.57 -5.21 2.14 -0.03 0.05 -0.02 1.06 -0.34 0.99 0.03
H -1.57 -3.85 2.00 -0.01 -0.02 0.00 -2.03 4.24 2.69 0.03
H -1.97 -5.34 1.34 0.09 0.01 0.08 -3.13 -2.11 -1.06 0.19
H 1.97 1.23 -1.80 0.00 -0.06 -0.01 0.35 0.97 0.58 0.03
H 3.45 3.05 -0.68 0.09 0.06 0.01 -1.95 -0.32 0.51 0.09
H 3.72 4.74 0.89 0.12 -0.01 -0.08 -1.01 -0.20 1.16 0.11
H 3.42 3.85 2.50 -0.07 0.03 0.04 -0.29 0.28 -0.97 0.01
H 2.25 5.12 2.05 -0.05 0.05 -0.06 0.97 -0.40 -0.68 0.01
H 0.40 3.17 2.37 -0.11 -0.12 -0.10 -5.28 7.67 12.41 0.79
H -0.98 1.51 1.41 -0.09 -0.07 0.03 0.40 -0.01 -0.01 0.02

Sum of the work: 8.53 eV. Energy above the relaxed shape: 8.44 eV

CC(=O)/C=C/N(C)Cc1ccccc1

29
positions, displacements, forces, work
C 2.55 0.42 -4.05 0.03 -0.05 0.04 -2.04 2.12 -0.42 0.09
C 2.47 0.43 -2.53 -0.07 -0.03 0.05 4.05 -0.60 0.29 0.13
O 3.50 0.05 -1.91 -0.03 -0.04 0.05 -1.77 0.41 -0.72 0.00
C 1.32 0.93 -1.87 0.02 0.03 0.05 -1.90 0.43 -5.49 0.15
C 1.22 0.93 -0.57 -0.03 0.03 -0.01 4.91 -2.04 1.56 0.11
N 0.24 1.30 0.11 0.01 -0.01 -0.10 -3.01 0.44 6.71 0.35
C -0.98 1.72 -0.42 0.04 0.01 -0.01 -1.90 -4.02 -1.29 0.05
C 0.16 0.90 1.67 -0.01 -0.01 0.06 2.33 0.41 -2.71 0.09
C -0.69 -0.30 1.89 -0.01 0.01 0.04 0.31 -1.25 -2.72 0.06
C -1.68 -0.30 2.80 -0.04 0.02 -0.06 -0.26 -1.40 0.77 0.03
C -2.42 -1.45 3.04 0.00 0.00 -0.05 -0.92 0.88 0.82 0.02
C -2.25 -2.55 2.25 0.00 0.03 -0.05 -3.08 -2.78 2.26 0.10
C -1.34 -2.63 1.28 -0.04 -0.05 0.00 2.34 3.65 -1.54 0.14
C -0.60 -1.44 1.03 -0.08 0.01 -0.03 1.22 -0.36 0.26 0.05
H 3.46 0.09 -4.49 0.00 0.00 -0.02 0.71 -0.48 0.32 0.00
H 1.71 -0.17 -4.42 0.02 -0.04 0.04 0.14 0.07 -0.20 0.00
H 2.39 1.50 -4.47 0.02 0.01 -0.03 0.10 -1.67 0.83 0.02
H 0.46 1.23 -2.57 -0.01 0.02 -0.04 1.19 -0.35 1.32 0.04
H 2.16 0.55 -0.01 0.03 0.00 0.02 -1.45 0.55 -0.80 0.03
H -0.86 2.45 -1.13 -0.04 -0.02 0.03 0.39 1.90 -1.86 0.05
H -1.62 2.06 0.32 0.05 -0.07 -0.03 -0.95 0.58 1.25 0.06
H -1.56 0.80 -0.96 -0.03 -0.07 -0.08 1.20 1.89 1.06 0.13
H 1.26 0.73 1.95 0.06 0.00 0.01 -1.72 0.33 -0.25 0.05
H -0.25 1.77 2.14 -0.03 0.02 -0.06 0.00 0.27 0.45 0.01
H -1.75 0.51 3.43 0.03 -0.06 -0.04 -0.49 1.72 1.31 0.09
H -3.18 -1.45 3.85 -0.02 -0.01 -0.03 0.52 -0.03 -0.65 0.00
H -2.90 -3.44 2.48 -0.04 0.01 0.00 0.78 0.92 -0.31 0.01
H -1.14 -3.40 0.63 0.03 0.05 -0.04 -0.10 -1.70 -0.79 0.03
H 0.17 -1.46 0.24 -0.04 -0.01 -0.02 -0.63 0.12 0.55 -0.01

Sum of the work: 1.90 eV. Energy above the relaxed shape: 1.92 eV